A distorted molecule: computed forces (kcal/mol/Å, ±0.2) and positions (Å); atoms in the order of the SMILES, hydrogens last

## C#C/C(C)=N/C

Energy above the relaxed shape: 26.5 kcal/mol

atom Fx Fy Fz x y z
C1 -0.4 -0.8 -0.2 -0.313 2.946 0.771
C2 8.9 22.2 5.3 -0.266 1.779 0.468
C3 279.6 167.6 32.5 -0.121 0.394 0.105
C4 14.6 2.9 0.8 1.286 -0.116 -0.080
N5 -316.0 -239.9 -49.6 -1.057 -0.219 -0.017
C6 18.4 34.4 7.8 -1.012 -1.699 -0.398
H7 -0.5 0.3 0.1 -0.387 3.971 1.038
H8 1.8 -0.9 -0.3 2.011 0.672 0.094
H9 -0.2 1.2 -0.1 1.482 -0.937 0.610
H10 -0.1 0.8 0.1 1.417 -0.501 -1.091
H11 -3.8 11.8 3.2 -1.988 -2.164 -0.483
H12 -1.1 0.4 -0.8 -0.433 -2.240 0.353
H13 -1.3 -0.1 1.2 -0.493 -1.802 -1.355